## Calculated conformers (gas phase, atoms numbered as in the SMILES, hydrogens last, ±0.004 eV)

### N#C[C@H]1C[C@H](C(=O)N[C@H]2SCC[C@@H]2OC(F)(F)F)c2ccnnc21

conformer: shape, relative energy (eV)
1: C4-C5-C6-O7 -23°; C5-C6-N8-C9 180°; C6-N8-C9-S10 169°; C12-C13-O14-C15 146°; C13-O14-C15-F16 60°, 0.000
2: C4-C5-C6-O7 -30°; C5-C6-N8-C9 -177°; C6-N8-C9-S10 164°; C12-C13-O14-C15 105°; C13-O14-C15-F16 -58°, 0.000
3: C4-C5-C6-O7 -30°; C5-C6-N8-C9 -178°; C6-N8-C9-S10 164°; C12-C13-O14-C15 147°; C13-O14-C15-F16 -179°, 0.001
4: C4-C5-C6-O7 -112°; C5-C6-N8-C9 -173°; C6-N8-C9-S10 161°; C12-C13-O14-C15 148°; C13-O14-C15-F16 -60°, 0.013
5: C4-C5-C6-O7 -113°; C5-C6-N8-C9 -171°; C6-N8-C9-S10 159°; C12-C13-O14-C15 72°; C13-O14-C15-F16 163°, 0.035

### N#C[C@H]1C[C@H](C(=O)N[C@@H]2SCC[C@@H]2OC(F)(F)F)c2ccnnc21

1: C4-C5-C6-O7 -30°; C5-C6-N8-C9 -177°; C6-N8-C9-S10 -158°; C12-C13-O14-C15 120°; C13-O14-C15-F16 62°, 0.000
2: C4-C5-C6-O7 -158°; C5-C6-N8-C9 -174°; C6-N8-C9-S10 -161°; C12-C13-O14-C15 122°; C13-O14-C15-F16 62°, 0.009
3: C4-C5-C6-O7 -25°; C5-C6-N8-C9 179°; C6-N8-C9-S10 -144°; C12-C13-O14-C15 117°; C13-O14-C15-F16 -59°, 0.015
4: C4-C5-C6-O7 -119°; C5-C6-N8-C9 -175°; C6-N8-C9-S10 -160°; C12-C13-O14-C15 108°; C13-O14-C15-F16 62°, 0.019
5: C4-C5-C6-O7 86°; C5-C6-N8-C9 176°; C6-N8-C9-S10 -133°; C12-C13-O14-C15 107°; C13-O14-C15-F16 -178°, 0.035